# Conformers of CC#C[C@@H](CN)CCl (computed, gas phase, atoms numbered as in the SMILES, hydrogens last, machine-learned potential, ±0.4 kJ/mol)

conformer	shape	relative energy (kJ/mol)
1	C3-C4-C5-N6 60°; C4-C5-N6-H15 -70°; C3-C4-C7-Cl8 171°	0.0
2	C3-C4-C5-N6 -59°; C4-C5-N6-H15 53°; C3-C4-C7-Cl8 172°	2.4
3	C3-C4-C5-N6 63°; C4-C5-N6-H15 -65°; C3-C4-C7-Cl8 66°	5.2
4	C3-C4-C5-N6 -173°; C4-C5-N6-H15 -160°; C3-C4-C7-Cl8 -61°	5.5
5	C3-C4-C5-N6 -63°; C4-C5-N6-H15 180°; C3-C4-C7-Cl8 -64°	6.9